Calculated proton affinities (isolated molecules, 298.15 K, ±2 kJ/mol):

**C=CC(=C)OC(F)(F)F**

| ion formed | atom | proton affinity (kJ/mol) |
| --- | --- | --- |
| C=CC(=C)[OH+]C(F)(F)F | O | 682.9 |

**CCc1ccc(OC(C)=O)cc1Cl**

| ion formed | atom | proton affinity (kJ/mol) |
| --- | --- | --- |
| CCc1ccc([OH+]C(C)=O)cc1Cl | O | 756.1 |

**Nc1cccc2ccc(C=O)cc12**

| ion formed | atom | proton affinity (kJ/mol) |
| --- | --- | --- |
| Nc1cccc2ccc(C=[OH+])cc12 | O | 881.5 |
| [NH3+]c1cccc2ccc(C=O)cc12 | N | 874.9 |

**O=C=C(CC1CO1)OC(F)(F)F**

| ion formed | atom | proton affinity (kJ/mol) |
| --- | --- | --- |
| O=C=C(CC1C[OH+]1)OC(F)(F)F | O | 790.2 |

**O=C1CC(Br)CCN1F**

| ion formed | atom | proton affinity (kJ/mol) |
| --- | --- | --- |
| [OH+]=C1CC(Br)CCN1F | O | 858.6 |

**CC(=O)OCC(=O)N(C)CO**

| ion formed | atom | proton affinity (kJ/mol) |
| --- | --- | --- |
| CC(=O)OCC(=[OH+])N(C)CO | O | 907.0 |

**CC(CCl)C(=O)OO**

| ion formed | atom | proton affinity (kJ/mol) |
| --- | --- | --- |
| CC(CCl)C(=[OH+])OO | O | 796.8 |

**COC(=O)CCc1cccc(C(N)=O)c1**

| ion formed | atom | proton affinity (kJ/mol) |
| --- | --- | --- |
| COC(=O)CCc1cccc(C(N)=[OH+])c1 | O | 926.3 |
| COC(=[OH+])CCc1cccc(C(N)=O)c1 | O | 862.3 |